Reaction enthalpies from bond strengths (calculated, isolated molecules, 298.15 K, bond dissociation enthalpies in kJ/mol, ±2 kJ/mol)

CC(C)CC#CCc1ccccc1 + O -> CC(C)CC#CCO + c1ccccc1: ΔH 66.3 kJ/mol
  broken: C-C in CC(C)CC#CCc1ccccc1 378.0, O-H in O 496.4
  formed: C-O in CC(C)CC#CCO 337.1, C-H in c1ccccc1 471.0

SC=CCCl + N -> NCCl + C=CS: ΔH 25.5 kJ/mol
  broken: C-C in SC=CCCl 414.9, N-H in N 448.6
  formed: C-N in NCCl 372.5, C-H in C=CS 465.5

C=Cc1c[nH]c2cc(C(N)=O)ccc12 + [H][H] -> C=Cc1c[nH]c2cc(C=O)ccc12 + N: ΔH 16.6 kJ/mol
  broken: C-N in C=Cc1c[nH]c2cc(C(N)=O)ccc12 408.6, H-H in [H][H] 435.4
  formed: C-H in C=Cc1c[nH]c2cc(C=O)ccc12 378.8, N-H in N 448.6